Computed bonds broken and formed (gas phase, 298.15 K, bond dissociation enthalpies in kJ/mol, from a machine-learned potential, ±2 kJ/mol)

CC(C)CCCCCC=O + hydrogen fluoride (F) → O=CCF + CCCCC(C)C: ΔH 63 kJ/mol
  broken: C-C in CC(C)CCCCCC=O 345, F-H in hydrogen fluoride (F) 570
  formed: C-F in O=CCF 428, C-H in CCCCC(C)C 424

1-vinylnaphthalene (C=Cc1cccc2ccccc12) + hydrogen peroxide (OO) → C=C(O)c1cccc2ccccc12 + water (O): ΔH -284 kJ/mol
  broken: C-H in 1-vinylnaphthalene (C=Cc1cccc2ccccc12) 414, O-O in hydrogen peroxide (OO) 210
  formed: C-O in C=C(O)c1cccc2ccccc12 412, H-O in water (O) 496

C=CCC(=O)N(C)CC1CC1 + chlorine (ClCl) → CN(CC1CC1)C(=O)CCl + vinyl chloride (C=CCl): ΔH -77 kJ/mol
  broken: C-C in C=CCC(=O)N(C)CC1CC1 406, Cl-Cl in chlorine (ClCl) 242
  formed: C-Cl in CN(CC1CC1)C(=O)CCl 329, C-Cl in vinyl chloride (C=CCl) 396

COc1nc(SC)c[nH]1 + hydrogen ([H][H]) → methane (C) + CSc1c[nH]c(O)n1: ΔH -96 kJ/mol
  broken: C-O in COc1nc(SC)c[nH]1 214, H-H in hydrogen ([H][H]) 435
  formed: C-H in methane (C) 438, O-H in CSc1c[nH]c(O)n1 307